Distorted molecules: computed positions (Å), displacements from the relaxed shape (Å), forces (kcal/mol/Å, ±0.2) and work on the way back, half of force times distance (kcal/mol); atoms in the order of the SMILES, hydrogens last

CSC[C@H](O)[C@@H](O)N(C)C

atom x y z dx dy dz Fx Fy Fz work
C1 -1.206 -1.146 -2.225 0.052 0.043 -0.021 -4.3 -41.4 19.7 1.2
S2 0.148 -0.065 -2.859 0.083 0.087 -0.002 -22.9 -39.8 -16.4 2.7
C3 0.118 1.196 -1.660 -0.002 0.021 -0.034 6.4 -24.2 55.9 1.2
C4 1.175 0.969 -0.535 0.041 0.027 -0.020 -72.1 -34.9 -0.8 1.9
O5 2.386 0.758 -1.037 -0.045 0.061 0.007 78.8 -25.1 -48.5 2.7
C6 0.851 -0.174 0.425 0.062 0.029 -0.008 -65.7 -32.7 20.7 2.6
O7 1.808 -0.340 1.451 0.002 -0.043 0.027 -5.6 6.8 -7.4 0.3
N8 -0.496 -0.045 1.048 0.009 0.030 0.011 -15.6 -32.0 -3.0 0.6
C9 -0.652 1.050 1.956 0.001 -0.059 0.081 28.1 73.5 -110.8 6.6
C10 -0.929 -1.256 1.819 -0.074 0.016 0.029 59.6 -17.8 -32.0 2.8
H11 -1.067 -1.555 -1.153 -0.038 0.006 0.056 7.2 16.0 -40.3 1.2
H12 -2.172 -0.637 -2.154 0.018 -0.008 0.021 7.1 6.7 -9.5 0.1
H13 -1.344 -2.050 -2.914 0.018 -0.026 -0.022 9.8 32.4 18.9 0.5
H14 0.406 2.079 -2.124 -0.004 0.008 0.050 6.1 39.5 -20.9 0.4
H15 -0.863 1.259 -1.210 0.016 -0.060 0.007 -6.3 5.5 -1.0 0.2
H16 1.235 1.846 -0.009 -0.001 -0.014 -0.075 0.4 51.7 35.1 1.7
H17 2.316 0.096 -1.761 -0.003 0.070 -0.030 1.1 10.6 14.2 -0.2
H18 0.736 -1.136 -0.139 -0.043 -0.006 0.012 11.3 16.5 2.4 0.3
H19 2.628 -0.161 1.008 -0.014 0.003 0.042 22.1 1.9 -1.3 0.2
H20 0.025 1.011 2.742 -0.027 -0.112 0.031 35.5 9.7 33.3 0.5
H21 -0.526 2.038 1.182 -0.007 0.023 -0.106 -5.1 -47.7 64.6 4.0
H22 -1.612 1.066 2.327 0.055 -0.055 0.055 -50.4 2.6 15.5 1.0
H23 -1.941 -1.268 2.180 -0.044 -0.064 0.080 -10.7 11.7 -5.7 0.4
H24 -0.739 -2.155 1.171 0.001 -0.006 0.017 -9.0 15.7 13.9 -0.1
H25 -0.242 -1.353 2.670 -0.012 0.054 -0.009 -5.9 -5.0 3.4 0.1

Sum of the work: 32.9 kcal/mol. Energy above the relaxed shape: 33.9 kcal/mol

OC[C@@H]1CC[C@@H](B(O)O)CC1

atom x y z dx dy dz Fx Fy Fz work
O1 3.720 -1.148 -0.215 0.036 -0.016 0.004 -23.2 37.2 -11.8 0.7
C2 2.661 -0.551 -1.051 -0.066 -0.034 0.019 64.5 -19.5 -22.1 2.0
C3 1.293 -0.611 -0.519 -0.017 -0.039 0.006 12.2 11.3 23.4 0.3
C4 0.351 0.053 -1.524 0.024 0.022 0.000 -50.0 -99.7 10.7 1.7
C5 -1.104 0.018 -0.954 0.000 0.029 0.044 -7.4 -9.5 -72.8 1.7
C6 -1.189 0.706 0.336 0.041 0.018 -0.027 -38.5 8.3 55.2 1.5
B7 -2.758 0.729 0.909 -0.032 0.038 0.040 72.6 22.9 -114.2 3.0
O8 -3.712 1.146 0.043 -0.011 0.036 0.029 24.8 8.7 -21.7 0.3
O9 -3.084 0.314 2.056 0.030 0.017 -0.064 -57.1 -28.1 96.4 4.2
C10 -0.221 0.031 1.339 0.010 -0.061 -0.018 28.0 53.5 39.3 1.8
C11 1.286 0.090 0.893 0.089 -0.041 0.069 -124.5 34.2 -113.0 10.1
H12 3.493 -2.054 -0.178 0.000 0.017 0.012 -2.5 -32.6 4.6 0.2
H13 3.016 0.446 -1.219 -0.026 -0.077 -0.058 -1.7 18.7 6.8 0.9
H14 2.776 -0.997 -2.053 0.019 -0.036 0.017 -10.0 -4.7 5.2 0.0
H15 1.025 -1.659 -0.411 -0.019 -0.030 -0.026 -6.5 -5.6 2.4 -0.1
H16 0.578 1.017 -1.702 -0.032 -0.055 0.010 25.8 76.3 -15.3 2.6
H17 0.351 -0.533 -2.494 -0.044 -0.038 -0.015 5.0 16.6 22.3 0.6
H18 -1.811 0.490 -1.740 -0.024 0.043 -0.026 22.5 -18.0 29.0 1.0
H19 -1.399 -1.053 -0.845 0.014 0.004 0.050 1.4 14.7 -2.5 0.0
H20 -0.984 1.786 0.226 -0.029 0.046 0.020 11.6 -7.4 0.0 0.3
H21 -4.571 1.036 0.387 -0.003 -0.042 -0.037 -34.6 -1.8 13.5 0.2
H22 -2.405 0.013 2.621 -0.026 0.003 -0.041 23.5 -9.0 16.3 0.7
H23 -0.232 0.622 2.323 0.042 -0.003 0.011 -6.6 -17.4 -23.6 0.2
H24 -0.474 -0.987 1.604 0.028 -0.035 0.043 -7.6 -9.0 -5.3 0.1
H25 1.896 -0.306 1.560 0.004 0.011 0.026 67.0 -38.1 64.0 -0.8
H26 1.461 1.141 0.635 -0.041 -0.035 -0.060 11.2 -1.9 13.4 0.6

Sum of the work: 33.9 kcal/mol. Energy above the relaxed shape: 32.8 kcal/mol